## Bond lengths and angles, computed (isolated molecules, atoms numbered as in the SMILES, hydrogens last)

### C[Si](C)(C)N([C@H]1SCC[C@H]2CNCC[C@H]21)S(=O)(=O)c1ccccn1

bond: length (Å)
C1-Si2: 1.869
Si2-C3: 1.860
Si2-C4: 1.854
Si2-N5: 1.795
N5-C6: 1.480
C6-S7: 1.823
S7-C8: 1.804
C8-C9: 1.527
C9-C10: 1.538
C10-C11: 1.528
C11-N12: 1.456
N12-C13: 1.458
C13-C14: 1.523
C14-C15: 1.528
N5-S16: 1.615
S16=O17: 1.434
S16=O18: 1.430
S16-C19: 1.786
C19:C20: 1.389
C20:C21: 1.388
C21:C22: 1.389
C22:C23: 1.390
C23:N24: 1.335
C15-C6: 1.545
N24:C19: 1.325
C15-C10: 1.534

angle: value (degrees)
C1-Si2-C3: 108.9
C1-Si2-C4: 107.5
C1-Si2-N5: 105.4
C3-Si2-C4: 111.9
C3-Si2-N5: 109.5
C4-Si2-N5: 113.3
Si2-N5-C6: 120.5
Si2-N5-S16: 118.3
C6-N5-S16: 121.1
N5-C6-S7: 114.8
N5-C6-C15: 113.3
S7-C6-C15: 114.6
C6-S7-C8: 100.1
S7-C8-C9: 112.2

### C[Si](C)(C)N([C@H]1SCC[C@H]2CNCC[C@@H]21)S(=O)(=O)c1ccccn1

bond: length (Å)
C1-Si2: 1.866
Si2-C3: 1.856
Si2-C4: 1.857
Si2-N5: 1.805
N5-C6: 1.470
C6-S7: 1.824
S7-C8: 1.806
C8-C9: 1.519
C9-C10: 1.525
C10-C11: 1.524
C11-N12: 1.455
N12-C13: 1.457
C13-C14: 1.518
C14-C15: 1.528
N5-S16: 1.629
S16=O17: 1.429
S16=O18: 1.428
S16-C19: 1.785
C19:C20: 1.388
C20:C21: 1.391
C21:C22: 1.387
C22:C23: 1.393
C23:N24: 1.332
C15-C6: 1.530
N24:C19: 1.330
C15-C10: 1.536

angle: value (degrees)
C1-Si2-C3: 107.2
C1-Si2-C4: 108.3
C1-Si2-N5: 108.6
C3-Si2-C4: 112.9
C3-Si2-N5: 110.5
C4-Si2-N5: 109.3
Si2-N5-C6: 126.8
Si2-N5-S16: 117.6
C6-N5-S16: 114.3
N5-C6-S7: 108.2
N5-C6-C15: 115.0
S7-C6-C15: 112.5
C6-S7-C8: 97.4
S7-C8-C9: 112.5

### C[Si](C)(C)N(/C=N/O)C[C@@H]1C[C@@H](CN)C1

bond: length (Å)
C1-Si2: 1.864
Si2-C3: 1.860
Si2-C4: 1.864
Si2-N5: 1.754
N5-C6: 1.372
C6=N7: 1.281
N7-O8: 1.423
N5-C9: 1.461
C9-C10: 1.521
C10-C11: 1.548
C11-C12: 1.545
C12-C13: 1.508
C13-N14: 1.462
C12-C15: 1.548
C15-C10: 1.546

angle: value (degrees)
C1-Si2-C3: 109.9
C1-Si2-C4: 108.8
C1-Si2-N5: 109.1
C3-Si2-C4: 110.8
C3-Si2-N5: 108.5
C4-Si2-N5: 109.7
Si2-N5-C6: 118.6
Si2-N5-C9: 124.9
C6-N5-C9: 116.5
N5-C6-N7: 123.1
C6-N7-O8: 108.4
N5-C9-C10: 113.8
C9-C10-C11: 111.1
C9-C10-C15: 113.6

### C[Si](C)(C)N(/C=N\O)C[C@@H]1C[C@@H](CN)C1

bond: length (Å)
C1-Si2: 1.863
Si2-C3: 1.872
Si2-C4: 1.860
Si2-N5: 1.766
N5-C6: 1.378
C6=N7: 1.282
N7-O8: 1.416
N5-C9: 1.467
C9-C10: 1.513
C10-C11: 1.546
C11-C12: 1.548
C12-C13: 1.521
C13-N14: 1.458
C12-C15: 1.548
C15-C10: 1.546

angle: value (degrees)
C1-Si2-C3: 106.6
C1-Si2-C4: 112.6
C1-Si2-N5: 114.3
C3-Si2-C4: 107.4
C3-Si2-N5: 106.4
C4-Si2-N5: 109.2
Si2-N5-C6: 125.8
Si2-N5-C9: 121.7
C6-N5-C9: 112.0
N5-C6-N7: 130.7
C6-N7-O8: 110.8
N5-C9-C10: 112.4
C9-C10-C11: 117.7
C9-C10-C15: 117.8

### C[Si](C)(C)N(C=O)c1nc(N)ncc1C=O

bond: length (Å)
C1-Si2: 1.856
Si2-C3: 1.853
Si2-C4: 1.859
Si2-N5: 1.803
N5-C6: 1.378
C6=O7: 1.210
N5-C8: 1.404
C8:N9: 1.328
N9:C10: 1.338
C10-N11: 1.349
C10:N12: 1.348
N12:C13: 1.320
C13:C14: 1.400
C14-C15: 1.471
C15=O16: 1.213
C14:C8: 1.400

angle: value (degrees)
C1-Si2-C3: 112.7
C1-Si2-C4: 108.8
C1-Si2-N5: 107.5
C3-Si2-C4: 112.3
C3-Si2-N5: 108.6
C4-Si2-N5: 106.7
Si2-N5-C6: 118.7
Si2-N5-C8: 123.2
C6-N5-C8: 117.7
N5-C6-O7: 123.5
N5-C8-N9: 116.0
N5-C8-C14: 121.9
N9-C8-C14: 122.1
C8-N9-C10: 116.5